# Enthalpies of isomers (computed, gas phase, 298.15 K, machine-learned potential, ±0.4 kcal/mol)

## C2H6O4S

isomer: relative enthalpy (kcal/mol)
CCOS(=O)(=O)O: 0.0
O=S(=O)(O)CCO: 0.8
CS(=O)(=O)OCO: 5.1
COS(=O)(=O)OC: 12.8

## C4H5FN2O

OCn1ccnc1F: 0.0
FCOc1ccn[nH]1: 12.6
NCc1nocc1F: 35.6

## C8H14O3

CC(=O)CCCCCC(=O)O: 0.0
CC(=O)CCCCOC(C)=O: 7.7
CC(=O)OCCCCCC=O: 15.4
COC(=O)CCCCCC=O: 17.9
CC(=O)OC[C@@H](O)CC1CC1: 30.7
COC(=O)C[C@@H](O)CC1CC1: 31.5

## C7H13NO4

CC(=O)N[C@@H]1[C@@H](O)CCO[C@@H]1O: 0.0
COC(=O)C[C@@H](CN)C(=O)OC: 3.3